Conformers of N#Cc1ccc([C@@H]2N[C@H]2CC(=O)O)cc1, calculated (gas phase, atoms numbered as in the SMILES, hydrogens last, machine-learned potential, ±0.1 kcal/mol):

conformer	shape	relative energy (kcal/mol)
1	C5-C6-C7-N8 -180°; N8-C9-C10-C11 154°; C9-C10-C11-O12 -11°; C10-C11-O13-H23 178°	0.00
2	C5-C6-C7-N8 -54°; N8-C9-C10-C11 155°; C9-C10-C11-O12 0°; C10-C11-O13-H23 -180°	0.14
3	C5-C6-C7-N8 -142°; N8-C9-C10-C11 158°; C9-C10-C11-O12 -1°; C10-C11-O13-H23 -180°	0.24
4	C5-C6-C7-N8 -68°; N8-C9-C10-C11 -84°; C9-C10-C11-O12 -15°; C10-C11-O13-H23 179°	1.37
5	C5-C6-C7-N8 121°; N8-C9-C10-C11 40°; C9-C10-C11-O12 141°; C10-C11-O13-H23 10°; hydrogen bond O13-H···N8 1.79 Å	1.53